## Conformers, computed (isolated molecules, atoms numbered as in the SMILES, hydrogens last, ±0.004 eV)

### C[Si](C)(C)[C@]12CCCC[C@@H]1CN[C@@H]2C(N)=O

conformer	shape	energy above the lowest (eV)
1	C1-Si2-C5-C6 92°; N12-C13-C14-N15 16°; C13-C14-N15-H39 -174°; Si2 on C5 axial; C13 on C5 equatorial; C11 on C10 equatorial	0.000
2	C1-Si2-C5-C6 -149°; N12-C13-C14-N15 30°; C13-C14-N15-H39 7°; Si2 on C5 axial; C13 on C5 equatorial; C11 on C10 equatorial	0.051
3	C1-Si2-C5-C6 54°; N12-C13-C14-N15 -8°; C13-C14-N15-H39 180°; Si2 on C5 axial; C13 on C5 equatorial; C11 on C10 equatorial	0.082
4	C1-Si2-C5-C6 -179°; N12-C13-C14-N15 155°; C13-C14-N15-H39 -3°; Si2 on C5 axial; C13 on C5 equatorial; C11 on C10 equatorial; hydrogen bond N12-H···O16 2.24 Å	0.133
5	C1-Si2-C5-C6 -63°; N12-C13-C14-N15 -9°; C13-C14-N15-H39 -2°	0.241

### Cl[C@H]1CN[C@H](Cl)[C@H](Cl)C1

conformer	shape	energy above the lowest (eV)
1	Cl1 on C2 axial; Cl6 on C5 axial; Cl8 on C7 equatorial	0.000
2	Cl1 on C2 equatorial; Cl6 on C5 equatorial; Cl8 on C7 axial	0.020
3	differs in other angles	0.150
4	differs in other angles	0.301

### Cl[C@H]1CN[C@@H](Cl)[C@H](Cl)C1

conformer	shape	energy above the lowest (eV)
1	Cl1 on C2 equatorial; Cl6 on C5 axial; Cl8 on C7 axial	0.000
2	Cl1 on C2 equatorial; Cl6 on C5 axial; Cl8 on C7 axial	0.138
3	Cl1 on C2 axial; Cl6 on C5 equatorial; Cl8 on C7 equatorial	0.199
4	Cl1 on C2 axial; Cl6 on C5 equatorial; Cl8 on C7 equatorial	0.267
5	differs in other angles	0.270

### Cl[C@H]1CN[C@@H](Cl)[C@@H](Cl)C1

conformer	shape	energy above the lowest (eV)
1	Cl1 on C2 equatorial; Cl6 on C5 axial; Cl8 on C7 equatorial	0.000
2	Cl1 on C2 equatorial; Cl6 on C5 axial; Cl8 on C7 equatorial	0.198
3	Cl1 on C2 axial; Cl6 on C5 equatorial; Cl8 on C7 axial	0.303